**Calculated geometry (isolated molecules, Å, at the energy minimum)**

34
C11H20N2O
H -0.5623 2.2020 4.3850
H 0.2496 -0.1429 -2.8157
H -0.9619 3.2677 3.0447
C 0.3051 -0.6211 -1.8338
C -0.4655 1.2856 2.4728
C 1.6181 -1.3951 -1.7412
H 2.8679 -2.4072 -0.3015
C -1.1248 1.2047 -0.8751
H -2.3288 -0.2560 0.1479
H -0.2627 -0.6956 0.9582
H 0.7339 2.8709 3.3689
H 1.6082 -2.2221 -2.4547
N -2.1275 -0.7451 -1.9249
H 1.0188 1.2257 -1.0145
H -0.8594 -2.2780 -2.5426
C 0.5325 -0.0270 0.6293
C -0.9149 -1.5342 -1.7460
H 2.6681 -0.0580 0.4351
H -3.2223 0.7568 -0.9863
H -2.9291 -1.3610 -1.9456
C 1.8649 -0.7664 0.6707
H -1.1669 1.7535 -1.8182
O -1.4687 0.5925 2.5229
H -0.9160 -2.0776 -0.7895
C 1.8974 -1.9106 -0.3336
N 0.5475 1.0532 1.5999
C -2.2846 0.2217 -0.8396
H 2.4371 -0.7330 -2.0375
H 2.0414 -1.1298 1.6839
H 1.3358 1.6760 1.6059
C 0.2298 0.4985 -0.7823
C -0.2826 2.4832 3.3737
H 1.1536 -2.6589 -0.0510
H -1.2317 1.9277 -0.0655

Structure: CC(=O)N[C@@H]1CCC[C@H]2CNCC[C@H]21

29
C9H12N2O5S
H -1.1160 -1.2185 -3.0764
N -0.0167 -1.6585 3.2979
H 1.7628 1.3872 -1.3687
O 1.7524 -1.0185 -2.2939
H 2.1568 1.7144 1.1004
H 0.3471 2.4307 -1.1837
C -1.7130 -0.0920 -0.7389
C -1.0840 0.6940 0.4035
H 0.8154 3.4307 2.0428
H -1.3612 -1.1261 -0.7089
H 0.8164 -4.0767 1.3848
C 0.3855 -3.1713 1.7762
C -0.5875 -1.3839 2.1537
C 0.6939 1.3979 -1.1588
O -1.4187 0.5000 -2.0084
S -1.6095 0.0225 2.0118
H -2.7966 -0.0844 -0.6556
H 0.9504 1.1663 2.2823
O 0.6269 -2.8819 3.0510
N -0.3530 -2.3127 1.1567
H 0.0555 1.1613 -3.1928
C -0.0224 0.6223 -2.2461
O 0.4836 2.9325 1.2953
H 0.8689 -0.1919 0.2640
C 0.4290 0.8091 0.2264
C 0.6020 -0.7545 -2.5031
H -1.5084 1.7002 0.4269
O -0.2451 -1.6416 -3.0473
C 1.0854 1.6434 1.3090

Structure: O=C(O)[C@@H]1C[C@@H](CO)[C@H](Sc2ncon2)CO1